# Calculated geometry and vibrations of O=N[C@@H](CF)CC(F)F, C4H6F3NO (isolated molecules, Å, at the energy minimum)

Harmonic vibrations (cm^-1): 43, 70, 101, 104, 135, 224, 310, 355, 417, 486, 549, 580, 695, 807, 883, 950, 977, 1063, 1091, 1132, 1156, 1169, 1219, 1272, 1295, 1331, 1382, 1412, 1422, 1451, 1482, 1504, 1609, 3048, 3073, 3079, 3121, 3136, 3142
Zero-point energy: 67.6 kcal/mol
Entropy at 298.15 K (vibrations below 60 cm^-1 counted as 60): 406.1 J/(mol K)
Rotational constants (GHz): 2.630, 0.886, 0.786

15
O=N[C@@H](CF)CC(F)F C4H6F3NO
H 0.031 -1.540 -1.830
C -0.021 -0.432 0.779
H 0.994 -0.451 1.172
H 0.742 -0.091 -2.587
F -0.872 -0.359 2.954
F -2.198 0.256 1.325
H -0.374 -1.462 0.713
F 1.877 -1.029 -1.222
C -0.034 0.210 -0.601
H -1.066 0.420 -0.898
N 0.584 1.578 -0.452
O 1.260 1.922 -1.385
H -0.639 1.329 1.929
C -0.905 0.289 1.761
C 0.620 -0.641 -1.658